Calculated enthalpies of isomers (gas phase, 298.15 K)

C14H18FNO3 (±0.013 eV)

isomer: relative enthalpy (eV)
C=C[C@H]1CCCC[C@@H](C(=O)Cc2cc(F)no2)CO1: 0.000
C=C[C@H]1CCCC[C@H](C(=O)Cc2cc(F)no2)CO1: 0.017

C11H10N2O2 (±0.03 eV)

Nc1ccc(-c2ccc(C(=O)O)[nH]2)cc1: 0.000
O=C(O)Cc1ccc(-c2ccncc2)[nH]1: 0.428
CC(=O)CC(=O)Nc1cccc(C#N)c1: 0.621
CC(=O)c1cccc(NC(=O)CC#N)c1: 0.673
NC(=O)c1ccc(Oc2ccccc2)[nH]1: 0.811
CC(=O)Oc1ccc(-c2ccncc2)[nH]1: 0.956
CC(=O)Nc1ncccc1-c1ccco1: 1.055
C#Cc1cccc(NC(=O)CC(N)=O)c1: 1.440
C#CCC(=O)Nc1cccc(C(N)=O)c1: 1.550
Cc1ccc(-c2ccc([N+](=O)[O-])cc2)[nH]1: 3.435
Cc1ccc(-c2ccc([N+](=O)[O-])[nH]2)cc1: 3.455
O=[N+]([O-])c1ccc(Cc2ccccc2)[nH]1: 3.634

C11H10ClN3OS (±0.03 eV)

COc1nc(Cl)ccc1/N=C/n1cccc1S: 0.000
CCNC(=O)[C@]1(Cl)Cc2sc3cnncc3c21: 0.934

C5H11OPS (±0.008 eV)

CP(C)/C=C(\O)CS: 0.000
CP(C)/C=C(/O)CS: 0.068

C4H7FOS (±0.007 eV)

F[C@H]1CO[C@H](S)C1: 0.000
F[C@H]1CO[C@@H](S)C1: 0.041

C5H11NO3S2 (±0.009 eV)

NS(=O)(=O)[C@H]1SCC[C@H]1CO: 0.000
NS(=O)(=O)[C@H]1SCC[C@@H]1CO: 0.043

C12H21N3O5S (±0.013 eV)

CC(=O)N[C@]12CCCC[C@H]1C[C@H]([N+](=O)[O-])[C@@H](S(N)(=O)=O)C2: 0.000
CC(=O)N[C@]12CCCC[C@H]1C[C@@H]([N+](=O)[O-])[C@H](S(N)(=O)=O)C2: 0.028
CC(=O)N[C@]12CCCC[C@H]1C[C@H]([N+](=O)[O-])[C@H](S(N)(=O)=O)C2: 0.186
CC(=O)N[C@]12CCCC[C@H]1C[C@@H]([N+](=O)[O-])[C@@H](S(N)(=O)=O)C2: 0.205

C8H14O3S (±0.01 eV)

CC(=O)[C@H]1CCC[C@@H]1S(C)(=O)=O: 0.000
CC(=O)[C@H]1CCC[C@H]1S(C)(=O)=O: 0.117